Binding of pairs of molecules, calculated (gas phase, best geometry found, against the relaxed molecules far apart, ±0.4 kJ/mol)

| pair | energy gained on contact (kJ/mol) |
| --- | --- |
| NC(=O)CCBr with OC=O | 68 |